Electron affinities of radicals, calculated (gas phase, 298.15 K, machine-learned potential, ±0.5 kcal/mol)

radical: anion; electron affinity (kcal/mol)
[CH2]S(=O)c1ccc(F)s1: [CH2-]S(=O)c1ccc(F)s1; 52.8
CO[CH]C(=O)CC1CO1: CO[CH-]C(=O)CC1CO1; 39.1
COCC(=O)[CH]C1CO1: COCC(=O)[CH-]C1CO1; 49.9
O=C([CH]C1CO1)SCO: O=C([CH-]C1CO1)SCO; 61.0
[O]C(=O)N(F)CCO: O=C([O-])N(F)CCO; 101.3
[NH]S(=O)(=O)c1cnon1: [NH-]S(=O)(=O)c1cnon1; 94.0
[O]c1ccc(F)s1: [O-]c1ccc(F)s1; 48.4
COC[CH]C(=O)N(C)C: COC[CH-]C(=O)N(C)C; 41.8